Isomers (calculated, isolated molecules, 298.15 K)

**C11H10F3N (±0.7 kcal/mol)**

isomer	relative enthalpy (kcal/mol)
C[C@H](C#N)Cc1ccc(C(F)(F)F)cc1	8.8
NC1=C[C@H](c2ccc(C(F)(F)F)cc2)C1	34.6
CCc1c[nH]c2cc(C(F)(F)F)ccc12	0.0
C#CC[C@H](N)c1ccc(C(F)(F)F)cc1	46.0
Nc1ccc(C2=C[C@H](C(F)(F)F)C2)cc1	29.5
CCc1cccc2cc(C(F)(F)F)[nH]c12	1.4
FC(F)(F)c1ccc(N2C=CCC2)cc1	22.6
C=C(N)/C=C/c1ccc(C(F)(F)F)cc1	23.5
CC[C@H](C#N)c1ccc(C(F)(F)F)cc1	9.9
NC=C=CCc1ccc(C(F)(F)F)cc1	45.3
FC(F)(F)C1=CCC[C@H]1c1ccncc1	20.4
Nc1ccc(C=C=CCC(F)(F)F)cc1	35.8

**C13H23NO3 (±0.3 kcal/mol)**

isomer	relative enthalpy (kcal/mol)
CCN1O[C@]23CCOCC[C@@H]2CCO[C@H]3[C@H]1C	16.4
CCN1O[C@]23CCOCC[C@H]2CCO[C@H]3[C@@H]1C	5.2
CCN1O[C@]23CCOCC[C@H]2CCO[C@@H]3[C@@H]1C	0.0
CCN1O[C@]23CCOCC[C@H]2CCO[C@H]3[C@H]1C	6.3

**C11H21BO4 (±0.3 kcal/mol)**

isomer	relative enthalpy (kcal/mol)
CC(=O)[C@]1(O)CC[C@@H](C)CCC[C@H]1B(O)O	1.1
CC(=O)[C@]1(O)CC[C@H](C)CCC[C@@H]1B(O)O	3.3
CC(=O)[C@]1(O)CC[C@H](C)CCC[C@H]1B(O)O	0.9
CC(=O)[C@]1(O)CC[C@@H](C)CCC[C@@H]1B(O)O	0.0

**C7H7F2NO (±0.5 kcal/mol)**

isomer	relative enthalpy (kcal/mol)
Cc1ccncc1C(O)(F)F	0.0
C=C(C#N)CO/C=C/C(F)F	52.2

**C7H6O4 (±0.2 kcal/mol)**

isomer	relative enthalpy (kcal/mol)
C#C[C@H]1C[C@H](C(=O)O)C(=O)O1	0.0
C#C[C@H]1C[C@@H](C(=O)O)C(=O)O1	0.6

**C10H12N2O3 (±0.2 kcal/mol)**

isomer	relative enthalpy (kcal/mol)
CN(/C=C/[N+](=O)[O-])COc1ccccc1	0.0
CN(/C=C\[N+](=O)[O-])COc1ccccc1	5.6

**C9H9FS (±0.2 kcal/mol)**

isomer	relative enthalpy (kcal/mol)
CS/C=C\c1ccc(F)cc1	0.2
CS/C=C/c1ccc(F)cc1	0.0

**C7H11N3O2 (±0.5 kcal/mol)**

isomer	relative enthalpy (kcal/mol)
COC(=O)c1cc(N(C)C)n[nH]1	27.5
C#CCNC(=O)[C@H](N)NC(C)=O	30.2
CC(=O)Oc1cc(N(C)C)[nH]n1	31.2
Cc1ncc(OCNO)nc1C	51.7
CC(=O)Nc1coc(N(C)C)n1	13.8
OCC[C@H]1Cc2nn[nH]c2[C@@H]1O	47.0
CC(=O)C[C@H](N)C(=O)NCC#N	8.8
CC(C)(C)c1ncnn1C(=O)O	0.0